Acidities, computed (gas phase, 298.15 K, ±0.02 eV):

**NCNC(=O)C(N)C=O**

ion formed           atom  deprotonation enthalpy (eV)
NCNC(=O)[C-](N)C=O   C     14.789
NC[N-]C(=O)C(N)C=O   N     15.090
[NH-]CNC(=O)C(N)C=O  N     16.489

**C=CCC=CC(=O)O**

ion formed        atom  deprotonation enthalpy (eV)
C=CCC=CC(=O)[O-]  O     14.894